## Computed enthalpies of homolysis (gas phase, 298.15 K, ±2 kJ/mol)

### NC1=NOCC1

bond: radicals formed, enthalpy of homolysis (kJ/mol)
- C-N: [NH2] (amino radical) + [C]1=NOCC1, 451
- C-H: NC1=NO[CH]C1 + [H] (hydrogen atom), 388
- N-H: [NH]C1=NOCC1 + [H] (hydrogen atom), 359
- C-H: NC1=NOC[CH]1 + [H] (hydrogen atom), 356

### CP(C)c1nnc[nH]1

- C-H: CP(C)c1nn[c][nH]1 + [H] (hydrogen atom), 496
- N-H: CP(C)C1=NN=C[N]1 + [H] (hydrogen atom), 437
- C-H: [CH2]P(C)c1nnc[nH]1 + [H] (hydrogen atom), 417
- C-P: C[P]C + [c]1nnc[nH]1, 394
- C-P: [CH3] (methyl radical) + C[P]c1nnc[nH]1, 297

### CCc1nc(NC(C)=O)cs1

- C-H: CCc1nc(NC(C)=O)[c]s1 + [H] (hydrogen atom), 501
- C-N: CCc1n[c]cs1 + CC([NH])=O, 482
- C-C: [CH2]C (ethyl radical) + CC(=O)Nc1cs[c]n1, 437
- C-H: [CH2]Cc1nc(NC(C)=O)cs1 + [H] (hydrogen atom), 428
- C-H: [CH2]C(=O)Nc1csc(CC)n1 + [H] (hydrogen atom), 409
- N-H: CCc1nc([N]C(C)=O)cs1 + [H] (hydrogen atom), 407
- C-C: CCc1nc(N[C]=O)cs1 + [CH3] (methyl radical), 373
- C-H: C[CH]c1nc(NC(C)=O)cs1 + [H] (hydrogen atom), 355
- C-N: CCc1nc([NH])cs1 + C[C]=O (acetyl radical), 347
- C-C: [CH3] (methyl radical) + [CH2]c1nc(NC(C)=O)cs1, 318

### CC(=O)CC(=O)OC(=O)Cc1ccncc1

- C-H: CC(=O)CC(=O)OC(=O)Cc1[c]cncc1 + [H] (hydrogen atom), 477
- C-H: CC(=O)CC(=O)OC(=O)Cc1c[c]ncc1 + [H] (hydrogen atom), 450
- C-C: [CH2]C(=O)OC(=O)CC(C)=O + [c]1ccncc1, 411
- C-H: [CH2]C(=O)CC(=O)OC(=O)Cc1ccncc1 + [H] (hydrogen atom), 405
- C-H: CC(=O)[CH]C(=O)OC(=O)Cc1ccncc1 + [H] (hydrogen atom), 390
- C-O: CC(=O)CC([O])=O + O=[C]Cc1ccncc1, 388
- C-O: CC(=O)C[C]=O + [O]C(=O)Cc1ccncc1, 385
- C-C: [CH3] (methyl radical) + O=[C]CC(=O)OC(=O)Cc1ccncc1, 363
- C-H: CC(=O)CC(=O)OC(=O)[CH]c1ccncc1 + [H] (hydrogen atom), 361
- C-C: [CH2]C(C)=O + O=[C]OC(=O)Cc1ccncc1, 357
- C-C: CC(=O)CC(=O)O[C]=O + [CH2]c1ccncc1, 335
- C-C: C[C]=O (acetyl radical) + [CH2]C(=O)OC(=O)Cc1ccncc1, 332

### CC(=O)OC1CCC(c2ccccc2)C1=O

- C-H: CC(=O)OC1CCC(c2cc[c]cc2)C1=O + [H] (hydrogen atom), 472
- C-H: CC(=O)OC1CCC(c2c[c]ccc2)C1=O + [H] (hydrogen atom), 471
- C-H: CC(=O)OC1CCC(c2[c]cccc2)C1=O + [H] (hydrogen atom), 467
- C-H: [CH2]C(=O)OC1CCC(c2ccccc2)C1=O + [H] (hydrogen atom), 412
- C-H: CC(=O)OC1C[CH]C(c2ccccc2)C1=O + [H] (hydrogen atom), 411
- C-H: CC(=O)OC1[CH]CC(c2ccccc2)C1=O + [H] (hydrogen atom), 407
- C-O: C[C]=O (acetyl radical) + [O]C1CCC(c2ccccc2)C1=O, 401
- C-C: [CH3] (methyl radical) + O=[C]OC1CCC(c2ccccc2)C1=O, 399
- C-C: CC(=O)OC1CC[CH]C1=O + [c]1ccccc1 (phenyl radical), 391
- C-H: CC(=O)O[C]1CCC(c2ccccc2)C1=O + [H] (hydrogen atom), 375
- C-H: CC(=O)OC1CC[C](c2ccccc2)C1=O + [H] (hydrogen atom), 331
- C-O: CC([O])=O + O=C1[CH]CCC1c1ccccc1, 331

### C=CC1CCN(C(=O)O)C1

- C-H: [CH]=CC1CCN(C(=O)O)C1 + [H] (hydrogen atom), 466
- C-O: C=CC1CCN([C]=O)C1 + [OH] (hydroxyl radical), 456
- O-H: C=CC1CCN(C([O])=O)C1 + [H] (hydrogen atom), 456
- C-H: C=[C]C1CCN(C(=O)O)C1 + [H] (hydrogen atom), 453
- C-C: [CH]=C (vinyl radical) + O=C(O)N1C[CH]CC1, 417
- C-H: C=CC1[CH]CN(C(=O)O)C1 + [H] (hydrogen atom), 416
- C-N: C=CC1CC[N]C1 + O=[C]O, 402
- C-H: C=CC1C[CH]N(C(=O)O)C1 + [H] (hydrogen atom), 387
- C-H: C=CC1[CH]N(C(=O)O)CC1 + [H] (hydrogen atom), 387
- C-H: C=C[C]1CCN(C(=O)O)C1 + [H] (hydrogen atom), 351

### COC(C)(O)c1ccco1

- C-H: COC(C)(O)c1[c]cco1 + [H] (hydrogen atom), 506
- C-H: COC(C)(O)c1cc[c]o1 + [H] (hydrogen atom), 501
- C-H: COC(C)(O)c1c[c]co1 + [H] (hydrogen atom), 501
- O-H: COC(C)([O])c1ccco1 + [H] (hydrogen atom), 453
- C-C: CO[C](C)O + [c]1ccco1, 452
- C-H: [CH2]C(O)(OC)c1ccco1 + [H] (hydrogen atom), 433
- C-H: [CH2]OC(C)(O)c1ccco1 + [H] (hydrogen atom), 409
- C-O: CO[C](C)c1ccco1 + [OH] (hydroxyl radical), 368
- C-O: [CH3] (methyl radical) + CC([O])(O)c1ccco1, 355
- C-C: CO[C](O)c1ccco1 + [CH3] (methyl radical), 329
- C-O: C[O] (methoxy radical) + C[C](O)c1ccco1, 311

### C[SiH2]S(C)=O

- C-H: [CH2][SiH2]S(C)=O + [H] (hydrogen atom), 424
- C-H: [CH2]S(=O)[SiH2]C + [H] (hydrogen atom), 407
- Si-H: C[SiH]S(C)=O + [H] (hydrogen atom), 380
- C-Si: [CH3] (methyl radical) + CS(=O)[SiH2], 373
- S-Si: C[SiH2] + C[S]=O, 218
- C-S: C[SiH2][S]=O + [CH3] (methyl radical), 215